**Enthalpies of isomers (computed, gas phase, 298.15 K, from a machine-learned potential, ±1.5 kJ/mol)**

C6H10N2OS:

isomer: relative enthalpy (kJ/mol)
CSc1coc(N(C)C)n1: 0.0
CN(/C=C/[S@](C)=O)CC#N: 118.4
CC#CNC(=S)NCOC: 127.4
C#CCNC(=S)NCOC: 135.1

C9H6N6OS2:

ONc1cnnc2c(/C=C/c3nncs3)nsc12: 0.0
ONc1cnnc2c(/C=C\c3nncs3)nsc12: 10.9

C14H21N3O2:

c1ccc(NNCN[C@]23CCCC[C@H]2OCO3)cc1: 0.0
c1ccc(NNCN[C@]23CCCC[C@@H]2OCO3)cc1: 20.5

C7H15NO:

OCC[C@H]1CCCCN1: 0.0
CC[C@H]1OCCC[C@@H]1N: 4.4
CC(C)(C)[C@H]1CNCO1: 23.5
OC1CCCNCCC1: 27.4
CN(CO)C1CCCC1: 43.3
CCOC[C@H]1CCCN1: 56.4
CO[C@H]1CCCCNC1: 72.4
CN[C@H](O)[C@H](C)C1CC1: 91.3

C13H14ClNO2:

C=C[C@H](OC/C=C/C(N)=O)c1ccc(Cl)cc1: 0.0
C=C[C@H](OC/C=C\C(N)=O)c1ccc(Cl)cc1: 3.3

C11H18Si:

CCc1ccc([Si](C)(C)C)cc1: 0.0
CCc1ccccc1[Si](C)(C)C: 6.3
C[Si](C)(C)CCc1ccccc1: 6.5
Cc1ccc(C[SiH2]C(C)C)cc1: 90.6
Cc1ccc([SiH2]CC(C)C)cc1: 91.3
CC(C)(C)[SiH2]Cc1ccccc1: 94.8
C[Si](C)(C)C1=C[C@H]2C=CC[C@@H]1C2: 108.2
C=C[C@@H]1C=C[C@H]([Si](C)(C)C)C=C1: 151.6
C=C/C=C/C=C/C=C/[Si](C)(C)C: 189.3
C#C[C@H]1CCC=C[C@@H]1[Si](C)(C)C: 215.9
CC#C[C@H]1C[C@H]1/C=C/[Si](C)(C)C: 295.4
C#CC[C@H]1C[C@@H]1/C=C\[Si](C)(C)C: 316.7